Conformers of C#C[C@@H]1CC[C@H]2CO[C@@](F)(Cl)N[C@@]2(C(C)C)C1 (computed, gas phase, atoms numbered as in the SMILES, hydrogens last, ±0.4 kJ/mol):

{"conformer": "1", "shape": "N12-C13-C14-C15 62°; C2 on C3 equatorial; C7 on C6 equatorial; N12 on C13 axial; C14 on C13 equatorial; C5 on C6 axial; F10 on C9 axial; Cl11 on C9 equatorial; C14 on C13 axial; C17 on C13 equatorial", "delta_e_kj_per_mol": 0.0}
{"conformer": "2", "shape": "N12-C13-C14-C15 -57°", "delta_e_kj_per_mol": 11.4}
{"conformer": "3", "shape": "N12-C13-C14-C15 173°", "delta_e_kj_per_mol": 14.7}
{"conformer": "4", "shape": "N12-C13-C14-C15 62°", "delta_e_kj_per_mol": 17.7}
{"conformer": "5", "shape": "N12-C13-C14-C15 -89°; C2 on C3 equatorial; C7 on C6 equatorial; N12 on C13 axial; C14 on C13 equatorial; C5 on C6 axial; F10 on C9 axial; Cl11 on C9 equatorial; C14 on C13 axial; C17 on C13 equatorial", "delta_e_kj_per_mol": 19.0}